Calculated conformers of C[C@@H](c1ccccc1[N+](=O)[O-])C(F)(F)F (gas phase, atoms numbered as in the SMILES, hydrogens last, ±0.1 kcal/mol):

| conformer | shape | energy above the lowest (kcal/mol) |
| --- | --- | --- |
| 1 | C1-C2-C3-C4 71°; C7-C8-N9-O10 41°; C1-C2-C12-F13 -54° | 0.00 |
| 2 | C1-C2-C3-C4 -148°; C7-C8-N9-O10 66°; C1-C2-C12-F13 -66° | 4.36 |